Reaction enthalpies from bond strengths, computed (gas phase, 298.15 K, bond dissociation enthalpies in kcal/mol, from a machine-learned potential, ±0.5 kcal/mol)

C#CCNC(=O)CCC + [H][H] -> C#CCNC(C)=O + CC: ΔH -9.6 kcal/mol
  broken: C-C in C#CCNC(=O)CCC 85.8, H-H in [H][H] 104.1
  formed: C-H in C#CCNC(C)=O 98.5, C-H in CC 101.0